Computed conformers of CO[C@H]1C(=O)N[C@@H]1c1ccc([N+](=O)[O-])cc1 (isolated molecules, atoms numbered as in the SMILES, hydrogens last, ±0.1 kcal/mol)

conformer: shape | energy above the lowest (kcal/mol)
1: C1-O2-C3-C4 79°; N6-C7-C8-C9 -23°; C10-C11-N12-O13 179° | 0.00
2: C1-O2-C3-C4 -38°; N6-C7-C8-C9 -22°; C10-C11-N12-O13 1° | 0.88
3: C1-O2-C3-C4 179°; N6-C7-C8-C9 152°; C10-C11-N12-O13 -180° | 1.21